Calculated bond strengths (isolated molecules, 298.15 K, ±0.5 kcal/mol):

**N#CCN(CC#N)C(=O)O**

bond: radicals formed, bond dissociation enthalpy (kcal/mol)
O-H: N#CCN(CC#N)C([O])=O + [H], 111.0
C-C: [C]#N + [CH2]N(CC#N)C(=O)O, 110.2
C-O: N#CCN([C]=O)CC#N + [OH], 109.4
C-N: N#CC[N]CC#N + O=[C]O, 96.8
C-H: N#C[CH]N(CC#N)C(=O)O + [H], 86.7
C-N: [CH2]C#N + N#CC[N]C(=O)O, 82.2

**N#CCNC(=O)O**

O-H: N#CCNC([O])=O + [H], 111.9
C-C: [C]#N + [CH2]NC(=O)O, 110.2
C-O: N#CCN[C]=O + [OH], 110.2
N-H: N#CC[N]C(=O)O + [H], 110.2
C-N: N#CC[NH] + O=[C]O, 100.9
C-N: [CH2]C#N + [NH]C(=O)O, 85.7
C-H: N#C[CH]NC(=O)O + [H], 85.2

**N#CN(C(=O)O)c1ccc(Cl)cc1**

C-H: N#CN(C(=O)O)c1c[c]c(Cl)cc1 + [H], 115.0
C-H: N#CN(C(=O)O)c1[c]cc(Cl)cc1 + [H], 113.7
O-H: N#CN(C([O])=O)c1ccc(Cl)cc1 + [H], 111.1
C-O: N#CN([C]=O)c1ccc(Cl)cc1 + [OH], 109.7
C-N: [C]#N + O=C(O)[N]c1ccc(Cl)cc1, 100.7
C-N: N#C[N]C(=O)O + Clc1cc[c]cc1, 98.5
C-Cl: N#CN(C(=O)O)c1cc[c]cc1 + [Cl], 96.9
C-N: N#C[N]c1ccc(Cl)cc1 + O=[C]O, 72.5

**N#CN([SiH3])C(=O)O**

C-N: [C]#N + O=C(O)[N][SiH3], 118.7
O-H: N#CN([SiH3])C([O])=O + [H], 112.6
C-O: N#CN([SiH3])[C]=O + [OH], 111.2
N-Si: N#C[N]C(=O)O + [SiH3], 101.7
Si-H: N#CN([SiH2])C(=O)O + [H], 93.2
C-N: N#C[N][SiH3] + O=[C]O, 87.7